One bond to hydrogen stretched or pressed: calculated positions (Å) and forces (kJ/mol/Å, ±0.9); atoms in the order of the SMILES, hydrogens last

molecule                  bond    relaxed length (Å)  length (Å)  force on H, away from its neighbour (kJ/mol/Å)  energy above the relaxed shape (kJ/mol)
CP(C)C[C@H](N)c1ccncc1    C3–H18  1.089               1.306       -383.2                                          51.0
CN(C)c1cccc(P(C)C)c1      C3–H18  1.096               1.424       -392.8                                          88.5
C=CO[C@H](/C=C/N)NC(C)=O  N8–H20  1.005               0.925       461.2                                           17.0

**CP(C)C[C@H](N)c1ccncc1**

{"atoms": ["C", "P", "C", "C", "C", "N", "C", "C", "C", "N", "C", "C", "H", "H", "H", "H", "H", "H", "H", "H", "H", "H", "H", "H", "H", "H", "H"],
 "positions": [[2.072, 2.162, 1.08], [2.216, 0.338, 1.236], [3.638, 0.051, 0.113], [0.855, -0.168, 0.094], [-0.523, -0.148, 0.762], [-0.556, -1.175, 1.798], [-1.59, -0.418, -0.272], [-2.257, 0.626, -0.903], [-3.195, 0.337, -1.886], [-3.507, -0.902, -2.274], [-2.863, -1.899, -1.659], [-1.91, -1.714, -0.665], [1.156, 2.505, 1.561], [2.068, 2.48, 0.037], [2.91, 2.636, 1.592], [4.541, 0.464, 0.561], [3.483, 0.512, -0.865], [3.814, -1.234, -0.044], [1.054, -1.191, -0.238], [0.853, 0.477, -0.789], [-0.7, 0.862, 1.156], [0.218, -1.04, 2.439], [-1.412, -1.112, 2.333], [-2.055, 1.656, -0.634], [-3.726, 1.137, -2.386], [-3.126, -2.899, -1.979], [-1.428, -2.559, -0.194]],
 "forces": [[5.3, 0.4, -0.2], [-1.0, -16.6, 0.0], [39.4, -326.0, -35.0], [-0.6, -1.7, -0.2], [2.2, 0.7, 0.6], [1.7, 1.0, 1.1], [-1.8, -0.6, 0.0], [1.4, 0.4, -0.4], [-3.3, -1.4, -3.1], [2.1, 0.9, 2.8], [0.0, 2.8, -1.1], [0.4, -1.6, 0.5], [0.2, -1.6, -0.5], [-0.7, 1.5, -2.6], [-1.0, 0.3, -0.2], [4.7, -18.3, -2.5], [2.2, -17.9, -4.0], [-49.4, 377.4, 44.2], [1.1, 1.1, 0.9], [0.0, 0.3, 0.2], [-0.7, -0.2, -0.7], [-2.3, 0.2, -0.8], [0.7, -0.5, -0.1], [-0.1, -0.6, 0.5], [1.3, -0.2, 0.9], [-0.3, -1.0, 0.1], [-1.1, 1.0, -0.5]]}

**CN(C)c1cccc(P(C)C)c1**

{"atoms": ["C", "N", "C", "C", "C", "C", "C", "C", "P", "C", "C", "C", "H", "H", "H", "H", "H", "H", "H", "H", "H", "H", "H", "H", "H", "H", "H", "H"],
 "positions": [[-2.527, -1.9, 0.972], [-2.593, -0.498, 0.613], [-3.602, 0.274, 1.309], [-1.402, 0.142, 0.299], [-1.305, 1.542, 0.281], [-0.119, 2.166, -0.084], [1.006, 1.429, -0.427], [0.941, 0.035, -0.396], [2.361, -1.05, -0.803], [3.673, -0.297, 0.242], [2.861, -0.354, -2.43], [-0.248, -0.592, -0.031], [-3.531, -2.249, 1.198], [-2.152, -2.492, 0.14], [-1.887, -2.084, 1.844], [-3.942, 1.107, 0.695], [-4.46, -0.365, 1.498], [-3.136, 0.795, 2.55], [-2.153, 2.155, 0.548], [-0.078, 3.248, -0.092], [1.919, 1.938, -0.704], [4.624, -0.777, 0.01], [3.771, 0.777, 0.08], [3.447, -0.478, 1.291], [3.798, -0.82, -2.737], [2.103, -0.592, -3.174], [2.999, 0.727, -2.396], [-0.261, -1.671, -0.01]],
 "forces": [[0.7, -4.7, 5.5], [-46.3, 31.5, 46.5], [139.2, 82.4, 242.4], [21.9, 10.5, -10.4], [-6.3, -1.3, 2.4], [3.5, 3.1, -1.4], [-4.2, 1.3, 2.2], [1.8, -3.5, -0.6], [0.1, 0.6, 0.9], [-1.4, -0.3, -0.1], [-0.1, 0.4, 0.4], [-5.0, 4.0, 0.7], [0.1, 0.8, 0.0], [-1.0, 2.1, -0.1], [-0.9, 3.1, -1.8], [18.8, 13.3, 29.3], [9.8, 4.5, 26.6], [-134.1, -139.8, -341.8], [2.0, -2.5, 0.5], [-0.4, -2.5, 0.1], [0.3, -0.4, -0.4], [0.8, -0.2, -0.2], [0.1, -0.2, -0.1], [0.2, 0.2, -0.2], [0.1, -0.2, -0.2], [0.2, 0.5, 0.0], [0.0, -0.7, -0.1], [0.4, -2.2, 0.0]]}

**C=CO[C@H](/C=C/N)NC(C)=O**

{"atoms": ["C", "C", "O", "C", "C", "C", "N", "N", "C", "C", "O", "H", "H", "H", "H", "H", "H", "H", "H", "H", "H", "H", "H"],
 "positions": [[-0.444, 2.039, -1.98], [0.137, 2.317, -0.815], [0.209, 1.541, 0.304], [-0.388, 0.259, 0.253], [-0.547, -0.235, 1.657], [-0.159, 0.444, 2.74], [-0.203, -0.035, 4.044], [0.431, -0.648, -0.518], [-0.005, -1.317, -1.622], [0.994, -2.28, -2.215], [-1.122, -1.172, -2.086], [-0.942, 1.108, -2.205], [-0.407, 2.799, -2.745], [0.638, 3.257, -0.634], [-1.348, 0.307, -0.262], [-0.994, -1.218, 1.748], [0.282, 1.425, 2.632], [-0.33, 0.673, 4.746], [-0.817, -0.819, 4.189], [1.267, -0.846, -0.176], [0.808, -2.359, -3.281], [2.022, -1.968, -2.04], [0.846, -3.261, -1.765]],
 "forces": [[0.6, -0.3, 0.0], [-0.3, -0.5, 1.2], [0.7, 1.3, -2.0], [-4.5, 0.4, -3.7], [-1.0, -3.3, -1.0], [1.1, 3.1, 1.4], [0.3, -1.1, 0.0], [-407.0, 94.1, -167.5], [-8.4, 4.3, -0.4], [2.8, 2.2, -0.5], [1.2, -1.0, -0.4], [-0.4, -0.1, 0.2], [-0.5, 0.2, 0.0], [0.2, 0.3, -0.1], [-0.9, 0.9, 0.6], [0.8, 1.5, 0.2], [-0.9, -1.9, -0.2], [-0.1, 0.7, 0.4], [-0.2, -0.2, 0.1], [417.6, -99.0, 169.0], [0.3, 0.3, 2.4], [-1.1, -1.1, 0.2], [-0.3, -0.7, -0.1]]}